Effects of one substituent (computed, gas phase, 298.15 K, from a machine-learned potential, ±3 kJ/mol)

Bond dissociation enthalpy:

substituent: molecule | product | bond dissociation enthalpy (kJ/mol)
acetyl: C=CC(NC(=O)c1ccccc1)C(C)=O | C=CC(NC(=O)c1c[c]ccc1)C(C)=O + [H] | 467
carbamoyl: C=CC(NC(=O)c1ccccc1)C(N)=O | C=CC(NC(=O)c1c[c]ccc1)C(N)=O + [H] | 471
aminomethyl: C=CC(CN)NC(=O)c1ccccc1 | C=CC(CN)NC(=O)c1c[c]ccc1 + [H] | 472
tert-butyl: C=CC(NC(=O)c1ccccc1)C(C)(C)C | C=CC(NC(=O)c1c[c]ccc1)C(C)(C)C + [H] | 472
ethynyl: C#CC(C=C)NC(=O)c1ccccc1 | C#CC(C=C)NC(=O)c1c[c]ccc1 + [H] | 472
methyl: C=CC(C)NC(=O)c1ccccc1 | C=CC(C)NC(=O)c1c[c]ccc1 + [H] | 472
hydroxy: C=CC(O)NC(=O)c1ccccc1 | C=CC(O)NC(=O)c1c[c]ccc1 + [H] | 473
fluoro: C=CC(F)NC(=O)c1ccccc1 | C=CC(F)NC(=O)c1c[c]ccc1 + [H] | 473

substituent: molecule | product | bond dissociation enthalpy (kJ/mol)
methoxy: COc1ccc(-c2ccccc2)[nH]1 | COC1=CC=C(c2ccccc2)[N]1 + [H] | 316
acetamido: CC(=O)Nc1ccc(-c2ccccc2)[nH]1 | CC(=O)NC1=CC=C(c2ccccc2)[N]1 + [H] | 337
methylthio: CSc1ccc(-c2ccccc2)[nH]1 | CSC1=CC=C(c2ccccc2)[N]1 + [H] | 345
bromo: Brc1ccc(-c2ccccc2)[nH]1 | BrC1=CC=C(c2ccccc2)[N]1 + [H] | 351
hydroxymethyl: OCc1ccc(-c2ccccc2)[nH]1 | OCC1=CC=C(c2ccccc2)[N]1 + [H] | 355
methyl: Cc1ccc(-c2ccccc2)[nH]1 | CC1=CC=C(c2ccccc2)[N]1 + [H] | 356
trifluoromethyl: FC(F)(F)c1ccc(-c2ccccc2)[nH]1 | FC(F)(F)C1=CC=C(c2ccccc2)[N]1 + [H] | 373
carboxy: O=C(O)c1ccc(-c2ccccc2)[nH]1 | O=C(O)C1=CC=C(c2ccccc2)[N]1 + [H] | 392

Loss of carbon dioxide:

substituent: molecule | product | reaction enthalpy (kJ/mol)
carboxy: O=C(O)NC(C(=O)O)c1ccco1 | O=C(O)NCc1ccco1 + O=C=O | -36
cyano: N#CNC(C(=O)O)c1ccco1 | N#CNCc1ccco1 + O=C=O | -35
cyclopropyl: O=C(O)C(NC1CC1)c1ccco1 | c1coc(CNC2CC2)c1 + O=C=O | -31
chloromethyl: O=C(O)C(NCCl)c1ccco1 | ClCNCc1ccco1 + O=C=O | -31
4-pyridyl: O=C(O)C(Nc1ccncc1)c1ccco1 | c1coc(CNc2ccncc2)c1 + O=C=O | -30
H: NC(C(=O)O)c1ccco1 | NCc1ccco1 + O=C=O | -29
methoxymethyl: COCNC(C(=O)O)c1ccco1 | COCNCc1ccco1 + O=C=O | -29